Calculated reaction enthalpies from bond strengths (gas phase, 298.15 K, bond dissociation enthalpies in kcal/mol, ±0.6 kcal/mol)

C=C(COC=COC(C)=O)SC + Br → C=C(COC=CBr)SC + CC(=O)O; broken C-O in C=C(COC=COC(C)=O)SC 97.5, Br-H in Br 87.2; formed C-Br in C=C(COC=CBr)SC 80.2, O-H in CC(=O)O 109.3; ΔH 184.7 - 189.5 = -4.8 kcal/mol

C=C(COC=COC(F)(F)F)CC(=O)O + Cl → C=C(CCl)CC(=O)O + OC=COC(F)(F)F; broken C-O in C=C(COC=COC(F)(F)F)CC(=O)O 47.8, Cl-H in Cl 103.0; formed C-Cl in C=C(CCl)CC(=O)O 72.2, O-H in OC=COC(F)(F)F 83.2; ΔH 150.8 - 155.4 = -4.6 kcal/mol

C=C(COC=C[N+](=O)[O-])CC(=O)O + N → C=C(CN)CC(=O)O + O=[N+]([O-])C=CO; broken C-O in C=C(COC=C[N+](=O)[O-])CC(=O)O 58.1, N-H in N 107.2; formed C-N in C=C(CN)CC(=O)O 74.3, O-H in O=[N+]([O-])C=CO 96.0; ΔH 165.3 - 170.3 = -5.0 kcal/mol